**Calculated reaction thermochemistry (gas phase, 298.15 K, from a machine-learned potential, ±0.7 kcal/mol)**

| reaction | reaction enthalpy (kcal/mol) | ΔG (kcal/mol) |
| --- | --- | --- |
| CC(C)(C)CC(=O)NCCl + water, O -> CC(C)(C)CC(=O)NCO + hydrogen chloride, Cl | 1.3 | 2.1 |
| CC(C)(C)CC(=O)NCCl + methane, C -> isobutane, CC(C)C + CCC(=O)NCCl | 5.4 | 2.6 |
| CC(C)(C)CC(=O)NCCl + methane, C -> CCC(C)(C)C + O=CNCCl | 11.2 | 8.4 |
| CC(C)(C)CC(=O)NCCl + water, O -> CC(C)(C)CC(=O)O + NCCl | 2.3 | 0.8 |
| CC(C)(C)CC(=O)NCCl + chlorine, ClCl -> CC(C)(C)C(Cl)C(=O)NCCl + hydrogen chloride, Cl | -28.6 | -27.7 |
| CC(C)(C)CC(=O)NCCl + chlorine, ClCl -> CC(C)(C)CC(=O)NC(Cl)Cl + hydrogen chloride, Cl | -25.8 | -25.1 |
| CC(C)(C)CC(=O)NCF + chlorine, ClCl -> CC(C)(CCl)CC(=O)NCF + hydrogen chloride, Cl | -30.1 | -29.4 |
| CC(C)(C)CC(=O)NCF + methane, C -> CCC(C)(C)C + O=CNCF | 10.0 | 7.4 |
| CC(C)(C)CC(=O)NCF + methane, C -> isobutane, CC(C)C + CCC(=O)NCF | 5.7 | 3.4 |
| CC(C)(C)CC(=O)NCF + water, O -> CC(C)(C)CC(=O)O + NCF | 1.3 | 0.0 |
| CC(C)(C)CC(=O)NCF + chlorine, ClCl -> CC(C)(C)CC(=O)NC(F)Cl + hydrogen chloride, Cl | -29.2 | -28.7 |
| CC(C)(C)CC(=O)NCN + chlorine, ClCl -> CC(C)(C)CC(=O)NC(N)Cl + hydrogen chloride, Cl | -31.8 | -31.2 |
| CC(C)(C)CC(=O)NCN + chlorine, ClCl -> CC(C)(C)C(Cl)C(=O)NCN + hydrogen chloride, Cl | -29.1 | -28.2 |
| CC(C)(C)CC(=O)NCN + water, O -> CC(C)(C)CC(=O)O + NCN | 6.5 | 5.5 |
| CC(C)(C)CC(=O)NCN + methane, C -> isobutane, CC(C)C + CCC(=O)NCN | 4.8 | 2.3 |
| CC(C)(C)CC(=O)NCO + chlorine, ClCl -> CC(C)(C)CC(=O)NC(O)Cl + hydrogen chloride, Cl | -29.8 | -29.6 |
| CC(C)(C)CC(=O)NCO + water, O -> CC(C)(C)CC(=O)O + NCO | 6.1 | 4.4 |
| CC(C)(C)CC(=O)NCO + methane, C -> CCC(C)(C)C + O=CNCO | 9.9 | 7.3 |
| CC(C)(C)CC(=O)NCO + methane, C -> ethane, CC + CC(C)CC(=O)NCO | 4.4 | 2.8 |
| CC(C)(C)CC(=O)NCO -> CC(C)(C)CC(=O)NC=O + hydrogen, [H][H] | 10.7 | 1.7 |
| CC(C)(C)CC(=O)NCO + chlorine, ClCl -> CC(C)(CCl)CC(=O)NCO + hydrogen chloride, Cl | -30.8 | -29.7 |
| CC(C)(C)CC(=O)NCS + chlorine, ClCl -> CC(C)(C)CC(=O)NC(S)Cl + hydrogen chloride, Cl | -26.1 | -25.8 |
| CC(C)(C)CC(=O)NCS + water, O -> CC(C)(C)CC(=O)O + NCS | 5.8 | 4.0 |
| CC(C)(C)CC(=O)NCS + methane, C -> CC(=O)NCS + neopentane, CC(C)(C)C | 2.3 | 0.5 |
| CC(C)(C)CC(=O)NCS + chlorine, ClCl -> CC(C)(C)C(Cl)C(=O)NCS + hydrogen chloride, Cl | -28.7 | -27.9 |
| CC(C)(C)CC(=O)NC[N+](=O)[O-] + 3 hydrogen, [H][H] -> CC(C)(C)CC(=O)NCN + 2 water, O | -105.7 | -102.6 |
| CC(C)(C)CC(=O)NC[N+](=O)[O-] + chlorine, ClCl -> CC(C)(C)C(Cl)C(=O)NC[N+](=O)[O-] + hydrogen chloride, Cl | -28.5 | -27.6 |
| CC(C)(C)CC(=O)NC[N+](=O)[O-] + methane, C -> ethane, CC + CC(C)CC(=O)NC[N+](=O)[O-] | 4.6 | 2.8 |
| CC(C)(C)CC(=O)NC[N+](=O)[O-] + methane, C -> CC(=O)NC[N+](=O)[O-] + neopentane, CC(C)(C)C | 2.3 | 0.2 |
| CC(C)(C)CC(=O)NC[N+](=O)[O-] + water, O -> CC(C)(C)CC(=O)O + NC[N+](=O)[O-] | 4.6 | 2.5 |
| CC(C)(C)CC(=O)NC[N+](=O)[O-] + chlorine, ClCl -> CC(C)(C)CC(=O)NC(Cl)[N+](=O)[O-] + hydrogen chloride, Cl | -23.6 | -23.0 |
| CC(C)(C)CC(=O)NCc1ccc(N)cc1 + nitric acid, O[N+](=O)[O-] -> CC(C)(C)CC(=O)NCc1ccc(N)cc1[N+](=O)[O-] + water, O | -31.6 | -29.4 |
| CC(C)(C)CC(=O)NCc1ccc(N)cc1 + methane, C -> isobutane, CC(C)C + CCC(=O)NCc1ccc(N)cc1 | 5.6 | 2.3 |
| CC(C)(C)CC(=O)NCc1ccc(N)cc1 + chlorine, ClCl -> CC(C)(C)C(Cl)C(=O)NCc1ccc(N)cc1 + hydrogen chloride, Cl | -29.2 | -28.4 |
| CC(C)(C)CC(=O)NCc1ccc(N)cc1 + methane, C -> CNC(=O)CC(C)(C)C + Cc1ccc(N)cc1 | 5.5 | 0.6 |
| CC(C)(C)CC(=O)NCc1ccc(N)cc1 + chlorine, ClCl -> CC(C)(C)CC(=O)NCc1ccc(N)cc1Cl + hydrogen chloride, Cl | -31.4 | -30.5 |
| CC(C)(C)CC(=O)NCc1ccc(N)cc1 + chlorine, ClCl -> CC(C)(C)CC(=O)NCc1ccc(N)c(Cl)c1 + hydrogen chloride, Cl | -30.7 | -29.7 |
| CC(C)(C)CC(=O)NCc1ccc(N)cc1 + chlorine, ClCl -> CC(C)(CCl)CC(=O)NCc1ccc(N)cc1 + hydrogen chloride, Cl | -31.7 | -30.4 |
| CC(C)(C)CC(=O)NCc1ccc(N)cc1 + nitric acid, O[N+](=O)[O-] -> CC(C)(C)CC(=O)NCc1ccc(N)c([N+](=O)[O-])c1 + water, O | -32.9 | -30.9 |
| CC(C)(C)CNC(=O)CC#N + chlorine, ClCl -> CC(C)(CCl)CNC(=O)CC#N + hydrogen chloride, Cl | -29.0 | -28.0 |
| CC(C)(C)CNC(=O)CC#N + water, O -> CC(C)(C)CNC(=O)CC(N)=O | -20.1 | -8.3 |
| CC(C)(C)CNC(=O)CC#N + methane, C -> ethane, CC + CC(C)CNC(=O)CC#N | 5.5 | 3.9 |
| CC(C)(C)CNC(=O)CC#N + water, O -> CC(C)(C)CN + N#CCC(=O)O | 11.6 | 9.8 |
| CC(C)(C)CNC(=O)CC#N + methane, C -> hydrogen cyanide, C#N + CCC(=O)NCC(C)(C)C | 9.1 | 8.4 |
| CC(C)(C)CNC(=O)CC#N + chlorine, ClCl -> CC(C)(C)CNC(=O)C(Cl)C#N + hydrogen chloride, Cl | -20.3 | -19.5 |